Computed conformers of C[Si](C)(C)[C@@H](O)/C=C\B(O)O (isolated molecules, atoms numbered as in the SMILES, hydrogens last, ±0.1 kcal/mol)

conformer: shape, relative energy (kcal/mol)
- 1: C1-Si2-C5-O6 60°; Si2-C5-O6-H22 -174°; Si2-C5-C7-C8 95°; C7-C8-B9-O10 179°; C8-B9-O10-H25 0°, 0.00
- 2: C1-Si2-C5-O6 -67°; Si2-C5-O6-H22 180°; Si2-C5-C7-C8 107°; C7-C8-B9-O10 136°; C8-B9-O10-H25 -3°, 2.94